Reaction enthalpies from bond strengths (calculated, isolated molecules, 298.15 K, bond dissociation enthalpies in kcal/mol, ±0.5 kcal/mol):

CP(C)CC(=O)C(F)(F)F + C → CC(=O)CP(C)C + FC(F)F; broken C-C in CP(C)CC(=O)C(F)(F)F 83.8, C-H in C 104.7; formed C-C in CC(=O)CP(C)C 84.1, C-H in FC(F)F 106.6; ΔH 188.5 - 190.7 = -2.2 kcal/mol